## Calculated deprotonation enthalpies of NCC(O)NC(=O)c1ccccc1 (isolated molecules, 298.15 K, ±0.6 kcal/mol)

| ion formed | atom | deprotonation enthalpy (kcal/mol) |
| --- | --- | --- |
| NCC(O)[N-]C(=O)c1ccccc1 | N | 345.2 |
| NCC([O-])NC(=O)c1ccccc1 | O | 358.8 |